**Isomers of C7H11NO2 (calculated, isolated molecules, 298.15 K, machine-learned potential, ±0.02 eV)**

{"isomer": "NCc1ccc(CCO)o1", "enthalpy_above_the_lowest_of_these_ev": 0.000}
{"isomer": "N#CCO[C@H]1CCCCO1", "enthalpy_above_the_lowest_of_these_ev": 0.052}
{"isomer": "C/N=C(/CC=O)CC(C)=O", "enthalpy_above_the_lowest_of_these_ev": 0.105}
{"isomer": "C=CC/N=C/CC(=O)OC", "enthalpy_above_the_lowest_of_these_ev": 0.338}
{"isomer": "CN(C)C=C=CCC(=O)O", "enthalpy_above_the_lowest_of_these_ev": 0.774}